## Reaction thermochemistry (calculated, gas phase, 298.15 K, ±0.7 kcal/mol)

{"reaction": "CNC(=O)NCSC + methyl acetate (COC(C)=O) ⇌ COC(=O)CNC(=O)NCSC + methane (C)", "type": "reverse of the exchange of groups with methane", "heat_of_reaction_kcal_per_mol": -4.3, "gibbs_energy_of_reaction_kcal_per_mol": -0.5}
{"reaction": "COC(=O)CNC(=O)NC(Cl)SC + hydrogen chloride (Cl) ⇌ COC(=O)CNC(=O)NCSC + chlorine (ClCl)", "type": "reverse of the chlorination of a saturated carbon", "heat_of_reaction_kcal_per_mol": 28.1, "gibbs_energy_of_reaction_kcal_per_mol": 28.1}
{"reaction": "COC(=O)CNC(=O)NCS(C)=O + water (O) ⇌ COC(=O)CNC(=O)NCSC + hydrogen peroxide (OO)", "type": "reverse of the oxidation of the sulfur atom with hydrogen peroxide", "heat_of_reaction_kcal_per_mol": 53.7, "gibbs_energy_of_reaction_kcal_per_mol": 51.8}
{"reaction": "CCNC(=O)NCSC + methyl formate (COC=O) ⇌ COC(=O)CNC(=O)NCSC + methane (C)", "type": "reverse of the exchange of groups with methane", "heat_of_reaction_kcal_per_mol": -9.3, "gibbs_energy_of_reaction_kcal_per_mol": -6.7}
{"reaction": "COC(=O)CNC(=O)NCSCCl + hydrogen chloride (Cl) ⇌ COC(=O)CNC(=O)NCSC + chlorine (ClCl)", "type": "reverse of the chlorination of a saturated carbon", "heat_of_reaction_kcal_per_mol": 27.2, "gibbs_energy_of_reaction_kcal_per_mol": 25.9}
{"reaction": "methanol (CO) + CSCNC(=O)NCC(=O)O ⇌ COC(=O)CNC(=O)NCSC + water (O)", "type": "reverse of the hydrolysis of the C(=O)-O bond", "heat_of_reaction_kcal_per_mol": -5.2, "gibbs_energy_of_reaction_kcal_per_mol": -3.8}
{"reaction": "COC(=O)CN + CSCNC(=O)O ⇌ COC(=O)CNC(=O)NCSC + water (O)", "type": "reverse of the hydrolysis of the C(=O)-N bond", "heat_of_reaction_kcal_per_mol": -4.0, "gibbs_energy_of_reaction_kcal_per_mol": -1.4}
{"reaction": "COC(=O)CNC(=O)O + CSCN ⇌ COC(=O)CNC(=O)NCSC + water (O)", "type": "reverse of the hydrolysis of the C(=O)-N bond", "heat_of_reaction_kcal_per_mol": -4.2, "gibbs_energy_of_reaction_kcal_per_mol": -1.7}
{"reaction": "COC(=O)CNC(=O)NCN + 2 water (O) ⇌ COC(=O)CNC(=O)NC[N+](=O)[O-] + 3 hydrogen ([H][H])", "type": "reverse of the reduction of the nitro group with hydrogen", "heat_of_reaction_kcal_per_mol": 105.3, "gibbs_energy_of_reaction_kcal_per_mol": 101.9}
{"reaction": "COC(=O)CNC(=O)O + NC[N+](=O)[O-] ⇌ COC(=O)CNC(=O)NC[N+](=O)[O-] + water (O)", "type": "reverse of the hydrolysis of the C(=O)-N bond", "heat_of_reaction_kcal_per_mol": -3.2, "gibbs_energy_of_reaction_kcal_per_mol": -1.1}
{"reaction": "COC(=O)CNC(=O)NC(Cl)[N+](=O)[O-] + hydrogen chloride (Cl) ⇌ COC(=O)CNC(=O)NC[N+](=O)[O-] + chlorine (ClCl)", "type": "reverse of the chlorination of a saturated carbon", "heat_of_reaction_kcal_per_mol": 23.8, "gibbs_energy_of_reaction_kcal_per_mol": 23.2}
{"reaction": "methanol (CO) + O=C(O)CNC(=O)NC[N+](=O)[O-] ⇌ COC(=O)CNC(=O)NC[N+](=O)[O-] + water (O)", "type": "reverse of the hydrolysis of the C(=O)-O bond", "heat_of_reaction_kcal_per_mol": -5.3, "gibbs_energy_of_reaction_kcal_per_mol": -4.1}
{"reaction": "CNC(=O)NC[N+](=O)[O-] + methyl acetate (COC(C)=O) ⇌ COC(=O)CNC(=O)NC[N+](=O)[O-] + methane (C)", "type": "reverse of the exchange of groups with methane", "heat_of_reaction_kcal_per_mol": -4.0, "gibbs_energy_of_reaction_kcal_per_mol": -0.4}
{"reaction": "CCNC(=O)NC[N+](=O)[O-] + methyl formate (COC=O) ⇌ COC(=O)CNC(=O)NC[N+](=O)[O-] + methane (C)", "type": "reverse of the exchange of groups with methane", "heat_of_reaction_kcal_per_mol": -9.0, "gibbs_energy_of_reaction_kcal_per_mol": -6.7}
{"reaction": "O=C(NCC(=O)OCCl)NC[N+](=O)[O-] + hydrogen chloride (Cl) ⇌ COC(=O)CNC(=O)NC[N+](=O)[O-] + chlorine (ClCl)", "type": "reverse of the chlorination of a saturated carbon", "heat_of_reaction_kcal_per_mol": 25.6, "gibbs_energy_of_reaction_kcal_per_mol": 25.0}
{"reaction": "COC(=O)CN + O=C(O)NC[N+](=O)[O-] ⇌ COC(=O)CNC(=O)NC[N+](=O)[O-] + water (O)", "type": "reverse of the hydrolysis of the C(=O)-N bond", "heat_of_reaction_kcal_per_mol": -5.0, "gibbs_energy_of_reaction_kcal_per_mol": -2.9}
{"reaction": "COCNC(=O)NCC(C)CCl + hydrogen chloride (Cl) ⇌ COCNC(=O)NCC(C)C + chlorine (ClCl)", "type": "reverse of the chlorination of a saturated carbon", "heat_of_reaction_kcal_per_mol": 28.5, "gibbs_energy_of_reaction_kcal_per_mol": 28.0}
{"reaction": "CC(C)CNC(=O)O + COCN ⇌ COCNC(=O)NCC(C)C + water (O)", "type": "reverse of the hydrolysis of the C(=O)-N bond", "heat_of_reaction_kcal_per_mol": -2.1, "gibbs_energy_of_reaction_kcal_per_mol": 0.0}
{"reaction": "isobutane (CC(C)C) + CNC(=O)NCOC ⇌ COCNC(=O)NCC(C)C + methane (C)", "type": "reverse of the exchange of groups with methane", "heat_of_reaction_kcal_per_mol": -4.5, "gibbs_energy_of_reaction_kcal_per_mol": -2.4}
{"reaction": "COCNC(=O)NC(Cl)C(C)C + hydrogen chloride (Cl) ⇌ COCNC(=O)NCC(C)C + chlorine (ClCl)", "type": "reverse of the chlorination of a saturated carbon", "heat_of_reaction_kcal_per_mol": 32.2, "gibbs_energy_of_reaction_kcal_per_mol": 31.5}
{"reaction": "CC(C)CN + COCNC(=O)O ⇌ COCNC(=O)NCC(C)C + water (O)", "type": "reverse of the hydrolysis of the C(=O)-N bond", "heat_of_reaction_kcal_per_mol": -4.6, "gibbs_energy_of_reaction_kcal_per_mol": -2.8}
{"reaction": "COC(Cl)NC(=O)NCC(F)(F)F + hydrogen chloride (Cl) ⇌ COCNC(=O)NCC(F)(F)F + chlorine (ClCl)", "type": "reverse of the chlorination of a saturated carbon", "heat_of_reaction_kcal_per_mol": 30.5, "gibbs_energy_of_reaction_kcal_per_mol": 30.1}
{"reaction": "O=C(NCOCCl)NCC(F)(F)F + hydrogen chloride (Cl) ⇌ COCNC(=O)NCC(F)(F)F + chlorine (ClCl)", "type": "reverse of the chlorination of a saturated carbon", "heat_of_reaction_kcal_per_mol": 30.4, "gibbs_energy_of_reaction_kcal_per_mol": 29.8}
{"reaction": "COCN + O=C(O)NCC(F)(F)F ⇌ COCNC(=O)NCC(F)(F)F + water (O)", "type": "reverse of the hydrolysis of the C(=O)-N bond", "heat_of_reaction_kcal_per_mol": -3.5, "gibbs_energy_of_reaction_kcal_per_mol": -1.4}
{"reaction": "CC(F)(F)F + CNC(=O)NCOC ⇌ COCNC(=O)NCC(F)(F)F + methane (C)", "type": "reverse of the exchange of groups with methane", "heat_of_reaction_kcal_per_mol": -1.4, "gibbs_energy_of_reaction_kcal_per_mol": 0.9}
{"reaction": "COCNC(=O)O + NCC(F)(F)F ⇌ COCNC(=O)NCC(F)(F)F + water (O)", "type": "reverse of the hydrolysis of the C(=O)-N bond", "heat_of_reaction_kcal_per_mol": -2.1, "gibbs_energy_of_reaction_kcal_per_mol": -0.2}
{"reaction": "CCNC(=O)NCOC + fluoroform (FC(F)F) ⇌ COCNC(=O)NCC(F)(F)F + methane (C)", "type": "reverse of the exchange of groups with methane", "heat_of_reaction_kcal_per_mol": -7.6, "gibbs_energy_of_reaction_kcal_per_mol": -5.5}
{"reaction": "acetamide (CC(N)=O) + CNC(=O)NCOC ⇌ COCNC(=O)NCC(N)=O + methane (C)", "type": "reverse of the exchange of groups with methane", "heat_of_reaction_kcal_per_mol": -5.3, "gibbs_energy_of_reaction_kcal_per_mol": -1.1}
{"reaction": "CCNC(=O)NCOC + formamide (NC=O) ⇌ COCNC(=O)NCC(N)=O + methane (C)", "type": "reverse of the exchange of groups with methane", "heat_of_reaction_kcal_per_mol": -9.1, "gibbs_energy_of_reaction_kcal_per_mol": -6.3}
{"reaction": "COC(Cl)NC(=O)NCC(N)=O + hydrogen chloride (Cl) ⇌ COCNC(=O)NCC(N)=O + chlorine (ClCl)", "type": "reverse of the chlorination of a saturated carbon", "heat_of_reaction_kcal_per_mol": 31.9, "gibbs_energy_of_reaction_kcal_per_mol": 32.2}
{"reaction": "COCNC(=O)NCC(=O)O + ammonia (N) ⇌ COCNC(=O)NCC(N)=O + water (O)", "type": "reverse of the hydrolysis of the C(=O)-N bond", "heat_of_reaction_kcal_per_mol": -1.6, "gibbs_energy_of_reaction_kcal_per_mol": -2.3}
{"reaction": "COCNC(=O)NC(Cl)C(N)=O + hydrogen chloride (Cl) ⇌ COCNC(=O)NCC(N)=O + chlorine (ClCl)", "type": "reverse of the chlorination of a saturated carbon", "heat_of_reaction_kcal_per_mol": 29.2, "gibbs_energy_of_reaction_kcal_per_mol": 28.6}
{"reaction": "COCN + NC(=O)CNC(=O)O ⇌ COCNC(=O)NCC(N)=O + water (O)", "type": "reverse of the hydrolysis of the C(=O)-N bond", "heat_of_reaction_kcal_per_mol": -3.0, "gibbs_energy_of_reaction_kcal_per_mol": -1.5}
{"reaction": "methylcyclopropane (CC1CC1) + CNC(=O)NCOC ⇌ COCNC(=O)NCC1CC1 + methane (C)", "type": "reverse of the exchange of groups with methane", "heat_of_reaction_kcal_per_mol": -4.9, "gibbs_energy_of_reaction_kcal_per_mol": -2.5}
{"reaction": "COCNC(=O)NC(Cl)C1CC1 + hydrogen chloride (Cl) ⇌ COCNC(=O)NCC1CC1 + chlorine (ClCl)", "type": "reverse of the chlorination of a saturated carbon", "heat_of_reaction_kcal_per_mol": 32.2, "gibbs_energy_of_reaction_kcal_per_mol": 31.0}
{"reaction": "COCN + O=C(O)NCC1CC1 ⇌ COCNC(=O)NCC1CC1 + water (O)", "type": "reverse of the hydrolysis of the C(=O)-N bond", "heat_of_reaction_kcal_per_mol": -2.5, "gibbs_energy_of_reaction_kcal_per_mol": -0.9}
{"reaction": "CCCCNC(=O)NCOC ⇌ COCNC(=O)NCC1CC1 + hydrogen ([H][H])", "type": "reverse of the opening of the three-membered ring with hydrogen", "heat_of_reaction_kcal_per_mol": 34.7, "gibbs_energy_of_reaction_kcal_per_mol": 26.9}
{"reaction": "COCNC(=O)NCC1CC1Cl + hydrogen chloride (Cl) ⇌ COCNC(=O)NCC1CC1 + chlorine (ClCl)", "type": "reverse of the chlorination of a saturated carbon", "heat_of_reaction_kcal_per_mol": 26.9, "gibbs_energy_of_reaction_kcal_per_mol": 26.3}
{"reaction": "COCNC(=O)O + aminomethylcyclopropane (NCC1CC1) ⇌ COCNC(=O)NCC1CC1 + water (O)", "type": "reverse of the hydrolysis of the C(=O)-N bond", "heat_of_reaction_kcal_per_mol": -4.4, "gibbs_energy_of_reaction_kcal_per_mol": -2.9}
{"reaction": "COCNC(=O)NCC(C)C ⇌ COCNC(=O)NCC1CC1 + hydrogen ([H][H])", "type": "reverse of the opening of the three-membered ring with hydrogen", "heat_of_reaction_kcal_per_mol": 37.7, "gibbs_energy_of_reaction_kcal_per_mol": 29.4}
{"reaction": "COCNC(=O)O + NCC=O ⇌ COCNC(=O)NCC=O + water (O)", "type": "reverse of the hydrolysis of the C(=O)-N bond", "heat_of_reaction_kcal_per_mol": -4.0, "gibbs_energy_of_reaction_kcal_per_mol": -2.0}
{"reaction": "COCNC(=O)NC(Cl)C=O + hydrogen chloride (Cl) ⇌ COCNC(=O)NCC=O + chlorine (ClCl)", "type": "reverse of the chlorination of a saturated carbon", "heat_of_reaction_kcal_per_mol": 29.2, "gibbs_energy_of_reaction_kcal_per_mol": 28.8}
{"reaction": "COCNC(=O)NCC(O)O ⇌ COCNC(=O)NCC=O + water (O)", "type": "reverse of the hydration of the carbonyl group", "heat_of_reaction_kcal_per_mol": 10.0, "gibbs_energy_of_reaction_kcal_per_mol": -2.1}
{"reaction": "COCNC(=O)NCCO ⇌ COCNC(=O)NCC=O + hydrogen ([H][H])", "type": "reverse of the hydrogenation of the C=O bond", "heat_of_reaction_kcal_per_mol": 17.2, "gibbs_energy_of_reaction_kcal_per_mol": 8.8}
{"reaction": "COCN + O=CCNC(=O)O ⇌ COCNC(=O)NCC=O + water (O)", "type": "reverse of the hydrolysis of the C(=O)-N bond", "heat_of_reaction_kcal_per_mol": -2.8, "gibbs_energy_of_reaction_kcal_per_mol": -1.0}
{"reaction": "COCNC(=O)NCC(=O)O + water (O) ⇌ COCNC(=O)NCC=O + hydrogen peroxide (OO)", "type": "reverse of the oxidation of the C(=O)-H group with hydrogen peroxide", "heat_of_reaction_kcal_per_mol": 88.6, "gibbs_energy_of_reaction_kcal_per_mol": 86.5}
{"reaction": "acetaldehyde (CC=O) + CNC(=O)NCOC ⇌ COCNC(=O)NCC=O + methane (C)", "type": "reverse of the exchange of groups with methane", "heat_of_reaction_kcal_per_mol": -4.1, "gibbs_energy_of_reaction_kcal_per_mol": -1.2}
{"reaction": "COCNC(=O)NCC=NO + water (O) ⇌ COCNC(=O)NCC=O + hydroxylamine (NO)", "type": "reverse of the oxime formation", "heat_of_reaction_kcal_per_mol": 12.3, "gibbs_energy_of_reaction_kcal_per_mol": 11.0}
{"reaction": "COCNC(=O)NCCc1cccc(Cl)c1 + hydrogen chloride (Cl) ⇌ COCNC(=O)NCCc1ccccc1 + chlorine (ClCl)", "type": "reverse of the chlorination of the aromatic ring", "heat_of_reaction_kcal_per_mol": 29.3, "gibbs_energy_of_reaction_kcal_per_mol": 28.8}
{"reaction": "COCNC(=O)NC(Cl)Cc1ccccc1 + hydrogen chloride (Cl) ⇌ COCNC(=O)NCCc1ccccc1 + chlorine (ClCl)", "type": "reverse of the chlorination of a saturated carbon", "heat_of_reaction_kcal_per_mol": 30.0, "gibbs_energy_of_reaction_kcal_per_mol": 29.4}
{"reaction": "COCNC(=O)O + NCCc1ccccc1 ⇌ COCNC(=O)NCCc1ccccc1 + water (O)", "type": "reverse of the hydrolysis of the C(=O)-N bond", "heat_of_reaction_kcal_per_mol": -5.0, "gibbs_energy_of_reaction_kcal_per_mol": -2.6}
{"reaction": "COC(Cl)NC(=O)NCCc1ccccc1 + hydrogen chloride (Cl) ⇌ COCNC(=O)NCCc1ccccc1 + chlorine (ClCl)", "type": "reverse of the chlorination of a saturated carbon", "heat_of_reaction_kcal_per_mol": 31.5, "gibbs_energy_of_reaction_kcal_per_mol": 30.5}
{"reaction": "COCNC(=O)NCCc1ccc([N+](=O)[O-])cc1 + water (O) ⇌ COCNC(=O)NCCc1ccccc1 + nitric acid (O[N+](=O)[O-])", "type": "reverse of the nitration of the aromatic ring with nitric acid", "heat_of_reaction_kcal_per_mol": 30.5, "gibbs_energy_of_reaction_kcal_per_mol": 29.1}
{"reaction": "COCNC(=O)NCCc1ccccc1[N+](=O)[O-] + water (O) ⇌ COCNC(=O)NCCc1ccccc1 + nitric acid (O[N+](=O)[O-])", "type": "reverse of the nitration of the aromatic ring with nitric acid", "heat_of_reaction_kcal_per_mol": 28.2, "gibbs_energy_of_reaction_kcal_per_mol": 26.2}
{"reaction": "COCNC(=O)NCCc1ccc(Cl)cc1 + hydrogen chloride (Cl) ⇌ COCNC(=O)NCCc1ccccc1 + chlorine (ClCl)", "type": "reverse of the chlorination of the aromatic ring", "heat_of_reaction_kcal_per_mol": 29.3, "gibbs_energy_of_reaction_kcal_per_mol": 28.6}
{"reaction": "COCN + O=C(O)NCCc1ccccc1 ⇌ COCNC(=O)NCCc1ccccc1 + water (O)", "type": "reverse of the hydrolysis of the C(=O)-N bond", "heat_of_reaction_kcal_per_mol": -2.7, "gibbs_energy_of_reaction_kcal_per_mol": -0.6}